Bond lengths and angles of C=C(C)CC(=O)N(C)CC(F)(F)F (computed, gas phase, atoms numbered as in the SMILES, hydrogens last):

bond	length (Å)
C1=C2	1.334
C2-C3	1.499
C2-C4	1.509
C4-C5	1.518
C5=O6	1.219
C5-N7	1.373
N7-C8	1.454
N7-C9	1.440
C9-C10	1.513
C10-F11	1.336
C10-F12	1.332
C10-F13	1.343
C1-H14	1.081
C1-H15	1.082
C3-H16	1.091
C3-H17	1.087
C3-H18	1.091
C4-H19	1.089
C4-H20	1.089
C8-H21	1.089
C8-H22	1.084
C8-H23	1.089
C9-H24	1.086
C9-H25	1.090

angle	value (degrees)
C1-C2-C3	122.6
C1-C2-C4	121.5
C3-C2-C4	116.0
C2-C4-C5	111.6
C4-C5-O6	120.9
C4-C5-N7	117.5
O6-C5-N7	121.5
C5-N7-C8	124.8
C5-N7-C9	117.3
C8-N7-C9	117.8
N7-C9-C10	112.6
C9-C10-F11	110.3
C9-C10-F12	112.2
C9-C10-F13	111.8